Vibrations, calculated (isolated molecules, harmonic)

**CC(=O)C/C=C/C=C\C=C\CC(=O)O, C11H14O3**

Vibrational wavenumbers, cm⁻¹: 21, 24, 31, 39, 56, 87, 104, 138, 148, 175, 211, 224, 299, 312, 371, 386, 429, 474, 518, 528, 543, 594, 633, 655, 680, 759, 803, 840, 870, 892, 900, 949, 960, 980, 993, 1015, 1040, 1053, 1099, 1110, 1149, 1160, 1188, 1218, 1254, 1265, 1285, 1294, 1319, 1324, 1328, 1356, 1394, 1410, 1454, 1461, 1470, 1479, 1486, 1630, 1690, 1702, 1776, 1822, 3032, 3041, 3050, 3102, 3111, 3113, 3147, 3150, 3157, 3164, 3164, 3170, 3175, 3770
Zero-point energy: 143.3 kcal/mol
Entropy at 298.15 K (vibrations below 60 cm^-1 counted as 60): 537.1 J/(mol K)
Rotational constants (GHz): 1.757, 0.162, 0.156

**C=C[C@H](O)/C=C\c1ccc(C(F)(F)F)cc1, C12H11F3O**

Vibrational wavenumbers, cm⁻¹: 3, 31, 54, 65, 96, 107, 143, 200, 223, 262, 301, 329, 344, 369, 384, 412, 416, 471, 501, 560, 574, 584, 614, 640, 686, 698, 746, 762, 786, 827, 862, 880, 941, 955, 982, 995, 1009, 1019, 1037, 1043, 1062, 1091, 1129, 1155, 1175, 1205, 1210, 1219, 1249, 1281, 1312, 1331, 1345, 1350, 1359, 1374, 1436, 1453, 1473, 1559, 1618, 1666, 1691, 1697, 3032, 3144, 3149, 3157, 3171, 3184, 3190, 3205, 3216, 3240, 3813
Zero-point energy: 128.4 kcal/mol
Entropy at 298.15 K (vibrations below 60 cm^-1 counted as 60): 515.1 J/(mol K)
Rotational constants (GHz): 1.118, 0.220, 0.210

**CC(C)/N=C/C=C/[SiH3], C6H13NSi**

Vibrational wavenumbers, cm⁻¹: 43, 81, 92, 110, 190, 214, 221, 255, 271, 297, 377, 477, 485, 543, 647, 654, 808, 829, 866, 935, 946, 956, 967, 973, 975, 985, 1026, 1142, 1152, 1179, 1208, 1248, 1312, 1342, 1364, 1401, 1402, 1418, 1489, 1494, 1502, 1517, 1631, 1690, 2249, 2252, 2262, 2964, 3004, 3039, 3042, 3117, 3120, 3123, 3124, 3127, 3164
Zero-point energy: 109.1 kcal/mol
Entropy at 298.15 K (vibrations below 60 cm^-1 counted as 60): 426.6 J/(mol K)
Rotational constants (GHz): 6.243, 0.485, 0.470

**CC(C)/N=C/C=C\[SiH3], C6H13NSi**

Vibrational wavenumbers, cm⁻¹: 30, 75, 84, 161, 223, 226, 278, 303, 317, 408, 411, 460, 499, 630, 633, 657, 747, 795, 892, 920, 936, 958, 967, 983, 988, 1000, 1011, 1027, 1152, 1173, 1202, 1206, 1343, 1363, 1384, 1403, 1415, 1425, 1489, 1494, 1502, 1517, 1613, 1693, 2201, 2257, 2261, 2968, 3030, 3039, 3041, 3120, 3123, 3124, 3125, 3141, 3165
Zero-point energy: 109.5 kcal/mol
Entropy at 298.15 K (vibrations below 60 cm^-1 counted as 60): 414.5 J/(mol K)
Rotational constants (GHz): 2.537, 1.018, 0.868

**CC(=O)c1nncn1CCCn1cc(F)nc1O, C10H12FN5O2**

Vibrational wavenumbers, cm⁻¹: 1, 28, 49, 60, 72, 81, 110, 161, 183, 210, 218, 249, 287, 314, 336, 362, 380, 395, 422, 478, 512, 563, 582, 617, 634, 650, 657, 679, 689, 705, 723, 726, 813, 853, 871, 897, 966, 977, 1020, 1037, 1049, 1052, 1074, 1105, 1136, 1156, 1191, 1192, 1213, 1231, 1292, 1305, 1328, 1373, 1388, 1394, 1396, 1405, 1423, 1431, 1437, 1466, 1474, 1486, 1495, 1503, 1514, 1555, 1597, 1601, 1648, 1741, 3058, 3060, 3063, 3077, 3117, 3127, 3134, 3145, 3173, 3262, 3302, 3820
Zero-point energy: 145.2 kcal/mol
Entropy at 298.15 K (vibrations below 60 cm^-1 counted as 60): 547.0 J/(mol K)
Rotational constants (GHz): 0.938, 0.237, 0.212

**O=C(O)CC(=O)O/N=C/Cc1ccccc1, C11H11NO4**

Vibrational wavenumbers, cm⁻¹: 23, 51, 67, 74, 97, 103, 115, 160, 186, 240, 297, 328, 347, 385, 409, 452, 482, 519, 547, 563, 596, 628, 647, 682, 711, 746, 769, 832, 860, 869, 896, 927, 936, 962, 985, 989, 1003, 1008, 1019, 1044, 1052, 1102, 1157, 1173, 1200, 1204, 1210, 1232, 1278, 1314, 1334, 1361, 1364, 1376, 1416, 1457, 1475, 1488, 1535, 1633, 1655, 1700, 1816, 1843, 3037, 3075, 3090, 3132, 3149, 3175, 3178, 3188, 3199, 3208, 3726
Zero-point energy: 130.2 kcal/mol
Entropy at 298.15 K (vibrations below 60 cm^-1 counted as 60): 509.6 J/(mol K)
Rotational constants (GHz): 0.939, 0.398, 0.327